**Calculated bond strengths of NCCNS(=O)(=O)c1cccc(Cl)c1 (gas phase, 298.15 K, from a machine-learned potential, ±2 kJ/mol)**

bond	radicals formed	bond dissociation enthalpy (kJ/mol)
C-H	NCCNS(=O)(=O)c1[c]c(Cl)ccc1 + hydrogen atom, [H]	485
C-H	NCCNS(=O)(=O)c1[c]ccc(Cl)c1 + hydrogen atom, [H]	482
C-H	NCCNS(=O)(=O)c1cc[c]c(Cl)c1 + hydrogen atom, [H]	480
C-H	NCCNS(=O)(=O)c1c[c]cc(Cl)c1 + hydrogen atom, [H]	474
N-H	NCC[N]S(=O)(=O)c1cccc(Cl)c1 + hydrogen atom, [H]	431
N-H	[NH]CCNS(=O)(=O)c1cccc(Cl)c1 + hydrogen atom, [H]	421
C-Cl	NCCNS(=O)(=O)c1c[c]ccc1 + chlorine atom, [Cl]	404
C-H	NC[CH]NS(=O)(=O)c1cccc(Cl)c1 + hydrogen atom, [H]	394
C-N	[CH2]CN + [NH]S(=O)(=O)c1cccc(Cl)c1	389
C-H	N[CH]CNS(=O)(=O)c1cccc(Cl)c1 + hydrogen atom, [H]	388
C-N	amino radical, [NH2] + [CH2]CNS(=O)(=O)c1cccc(Cl)c1	371
C-S	NCCN[S](=O)=O + Clc1c[c]ccc1	353
C-C	[CH2]N + [CH2]NS(=O)(=O)c1cccc(Cl)c1	338
N-S	[NH]CCN + O=[S](=O)c1cccc(Cl)c1	319